**Electron affinities of radicals (calculated, isolated molecules, 298.15 K, machine-learned potential, ±0.5 kcal/mol)**

{"radical": "CSCC=C[CH]C(C)=O", "anion": "CSCC=C[CH-]C(C)=O", "electron_affinity_kcal_per_mol": 45.8}
{"radical": "[CH2]C(=O)CC=CCSC", "anion": "[CH2-]C(=O)CC=CCSC", "electron_affinity_kcal_per_mol": 49.5}
{"radical": "CSCC=C[CH]C=O", "anion": "CSCC=C[CH-]C=O", "electron_affinity_kcal_per_mol": 49.2}
{"radical": "CSCC=CCC[NH]", "anion": "CSCC=CCC[NH-]", "electron_affinity_kcal_per_mol": 25.2}
{"radical": "[CH2]C(=O)OCC=CCSC", "anion": "[CH2-]C(=O)OCC=CCSC", "electron_affinity_kcal_per_mol": 47.2}
{"radical": "CSCC=CCO[O]", "anion": "CSCC=CCO[O-]", "electron_affinity_kcal_per_mol": 36.7}
{"radical": "CSCC=CC[S]", "anion": "CSCC=CC[S-]", "electron_affinity_kcal_per_mol": 53.8}